Relaxed molecules, calculated positions (Å). Atoms in the order of the SMILES, hydrogens last

CC(C)(C)/C=C/C=C\C1CC1

atom,x (Å),y (Å),z (Å)
C1,0.714,-1.964,1.188
C2,-0.759,-1.636,1.397
C3,-1.050,-1.534,2.897
C4,-1.619,-2.757,0.802
C5,-1.158,-0.338,0.749
C6,-0.376,0.490,0.042
C7,-0.867,1.727,-0.540
C8,-0.113,2.590,-1.240
C9,1.340,2.410,-1.506
C10,1.909,2.888,-2.810
C11,1.796,1.414,-2.543
H12,0.955,-2.908,1.676
H13,1.355,-1.191,1.613
H14,0.951,-2.062,0.127
H15,-2.097,-1.285,3.075
H16,-0.434,-0.762,3.359
H17,-0.839,-2.484,3.392
H18,-2.681,-2.537,0.920
H19,-1.411,-3.703,1.304
H20,-1.414,-2.878,-0.262
H21,-2.201,-0.062,0.888
H22,0.667,0.249,-0.120
H23,-1.916,1.954,-0.388
H24,-0.579,3.488,-1.628
H25,1.989,2.512,-0.645
H26,1.214,3.318,-3.517
H27,2.893,3.332,-2.809
H28,2.703,0.861,-2.351
H29,1.024,0.868,-3.063

CC(=O)OC[C@@](O)(C#N)C1CCC1

atom,x (Å),y (Å),z (Å)
C1,2.027,0.791,-3.620
C2,1.966,0.509,-2.155
O3,2.594,1.097,-1.305
O4,1.100,-0.475,-1.881
C5,0.939,-0.844,-0.505
C6,0.284,0.221,0.397
O7,1.227,1.016,1.070
C8,-0.603,1.074,-0.435
N9,-1.284,1.736,-1.094
C10,-0.529,-0.481,1.473
C11,-1.826,-1.232,1.100
C12,-2.438,-0.716,2.423
C13,-1.351,0.382,2.451
H14,1.078,1.231,-3.924
H15,2.835,1.484,-3.822
H16,2.162,-0.133,-4.178
H17,1.905,-1.097,-0.069
H18,0.305,-1.724,-0.550
H19,1.892,1.278,0.417
H20,0.160,-1.129,2.018
H21,-1.764,-2.308,0.951
H22,-2.312,-0.775,0.239
H23,-3.476,-0.398,2.401
H24,-2.301,-1.433,3.230
H25,-1.696,1.294,1.965
H26,-0.892,0.635,3.402

C[C@@H]1O[C@H]1[S@](C)=O

atom,x (Å),y (Å),z (Å)
C1,0.995,2.266,0.722
C2,-0.064,1.214,0.636
O3,0.244,-0.051,1.256
C4,0.123,0.003,-0.155
S5,-1.320,-0.845,-0.808
C6,-0.687,-2.488,-0.463
O7,-1.278,-0.658,-2.277
H8,0.997,2.721,1.710
H9,0.805,3.046,-0.016
H10,1.974,1.833,0.535
H11,-1.087,1.528,0.811
H12,1.023,-0.158,-0.744
H13,-1.445,-3.199,-0.781
H14,-0.507,-2.575,0.608
H15,0.228,-2.634,-1.035

CO/C(CO)=N\CCC(C)=O

atom,x (Å),y (Å),z (Å)
C1,1.549,0.219,-1.678
O2,0.236,-0.097,-1.215
C3,-0.540,0.922,-0.776
C4,-0.256,2.321,-1.258
O5,-1.213,3.218,-0.773
N6,-1.522,0.732,-0.002
C7,-1.745,-0.602,0.527
C8,-0.911,-0.817,1.800
C9,0.570,-0.872,1.501
C10,1.114,-2.193,1.022
O11,1.282,0.101,1.639
H12,1.978,-0.722,-2.007
H13,1.523,0.913,-2.516
H14,2.144,0.627,-0.861
H15,0.743,2.613,-0.922
H16,-0.254,2.328,-2.352
H17,-1.789,2.686,-0.204
H18,-2.797,-0.683,0.793
H19,-1.521,-1.376,-0.208
H20,-1.225,-1.755,2.262
H21,-1.093,0.006,2.487
H22,0.513,-2.573,0.197
H23,1.058,-2.920,1.833
H24,2.149,-2.080,0.711